**Bond lengths and angles of COC[C@H]1CC[C@@H]1C(N)=O (calculated, isolated molecules, atoms numbered as in the SMILES, hydrogens last)**

| bond | length (Å) |
| --- | --- |
| C1-O2 | 1.411 |
| O2-C3 | 1.417 |
| C3-C4 | 1.503 |
| C4-C5 | 1.545 |
| C5-C6 | 1.546 |
| C6-C7 | 1.537 |
| C7-C8 | 1.510 |
| C8-N9 | 1.357 |
| C8=O10 | 1.218 |
| C7-C4 | 1.552 |
| C1-H11 | 1.086 |
| C1-H12 | 1.093 |
| C1-H13 | 1.093 |
| C3-H14 | 1.097 |
| C3-H15 | 1.098 |
| C4-H16 | 1.091 |
| C5-H17 | 1.087 |
| C5-H18 | 1.091 |
| C6-H19 | 1.086 |
| C6-H20 | 1.088 |
| C7-H21 | 1.093 |
| N9-H22 | 1.003 |
| N9-H23 | 1.008 |

| angle | value (degrees) |
| --- | --- |
| C1-O2-C3 | 111.8 |
| O2-C3-C4 | 109.1 |
| C3-C4-C5 | 117.4 |
| C3-C4-C7 | 118.3 |
| C5-C4-C7 | 88.1 |
| C4-C5-C6 | 88.8 |
| C5-C6-C7 | 88.5 |
| C6-C7-C8 | 117.6 |
| C6-C7-C4 | 88.9 |
| C8-C7-C4 | 118.8 |
| C7-C8-N9 | 114.4 |
| C7-C8-O10 | 122.4 |
| N9-C8-O10 | 123.2 |